# Geometry and vibrations of C=C[C@H](N/C=C/C1CCC1)[Si](C)(C)C, C12H23NSi (calculated, gas phase, Å, at the energy minimum)

37
C12H23NSi
C 2.0424 -1.6527 -0.2079
C 0.9832 -1.5855 0.5978
C 0.3171 -0.3223 1.0660
N 0.6860 0.8877 0.3587
C 0.2984 1.0946 -0.9608
C -0.5758 0.3703 -1.6713
C -0.9963 0.7323 -3.0488
C -0.9123 -0.3372 -4.1687
C -2.2130 0.2412 -4.7645
C -2.5076 0.8544 -3.3792
Si 0.6108 -0.0350 2.9241
C 0.3657 -1.6427 3.8417
C 2.3682 0.5623 3.1430
C -0.5979 1.2504 3.5258
H 2.4771 -0.7622 -0.6422
H 2.4810 -2.6035 -0.4723
H 0.5638 -2.5051 0.9942
H -0.7680 -0.4445 0.9615
H 1.6008 1.2453 0.5761
H 0.7413 1.9806 -1.4026
H -1.0047 -0.5331 -1.2502
H -0.4823 1.6404 -3.3733
H -0.0162 -0.3581 -4.7860
H -1.0804 -1.3304 -3.7503
H -1.9995 1.0152 -5.5006
H -2.9381 -0.4542 -5.1807
H -3.0837 0.1655 -2.7601
H -2.9606 1.8426 -3.3295
H 0.4530 -1.4853 4.9179
H 1.1103 -2.3843 3.5510
H -0.6227 -2.0634 3.6490
H 3.0753 -0.1270 2.6789
H 2.5197 1.5525 2.7099
H 2.6183 0.6330 4.2027
H -0.4323 1.4826 4.5790
H -0.4945 2.1724 2.9533
H -1.6264 0.9028 3.4184

Harmonic vibrations (cm^-1): 29, 38, 50, 67, 83, 100, 117, 143, 153, 157, 172, 179, 188, 212, 214, 229, 260, 298, 310, 326, 412, 428, 443, 519, 586, 627, 646, 677, 680, 701, 704, 736, 767, 781, 799, 816, 833, 864, 867, 884, 912, 917, 936, 943, 945, 953, 991, 1003, 1022, 1036, 1090, 1123, 1153, 1199, 1200, 1224, 1245, 1252, 1254, 1266, 1281, 1286, 1288, 1294, 1297, 1318, 1329, 1338, 1407, 1445, 1458, 1462, 1462, 1469, 1473, 1479, 1480, 1490, 1516, 1517, 1681, 1718, 3002, 3025, 3027, 3028, 3040, 3050, 3055, 3064, 3106, 3107, 3109, 3110, 3111, 3113, 3115, 3118, 3128, 3138, 3148, 3151, 3155, 3239, 3609
Zero-point energy: 203.0 kcal/mol
Entropy at 298.15 K (vibrations below 60 cm^-1 counted as 60): 581.1 J/(mol K)
Rotational constants (GHz): 1.220, 0.244, 0.230